Calculated reaction energies (gas phase, 298.15 K, ±3 kJ/mol):

reaction	ΔH (kJ/mol)	ΔG (kJ/mol)
C#CCC(N)CSC + C -> C#CCC + CSCCN	28	18
C#CCC(N)CSC + C -> C#C + CCC(N)CSC	32	32
C#CCC(N)CSC + ClCl -> C#CCC(N)CSCCl + Cl	-113	-109
C#CCC(N)CSC + ClCl -> C#CC(Cl)C(N)CSC + Cl	-112	-109
C#CCC(N)C[N+](=O)[O-] + [H][H] -> C=CCC(N)C[N+](=O)[O-]	-167	-130
C#CCC(N)C[N+](=O)[O-] + ClCl -> C#CCC(N)(Cl)C[N+](=O)[O-] + Cl	-137	-132
C#CCC(N)C[N+](=O)[O-] + ClCl -> C#CCC(N)C(Cl)[N+](=O)[O-] + Cl	-109	-106
C#CCC(N)C[N+](=O)[O-] + C -> C#C + CCC(N)C[N+](=O)[O-]	30	30
C=CCC(N)CC + C=CC=C -> CCC(N)CC1CC=CCC1	-160	-99
C=CCC(N)CC + ClCl -> C=CCC(N)(Cl)CC + Cl	-155	-151
C=CCC(N)CC + Cl -> CCC(N)CCCCl	-58	-14
C=CCC(N)CC + O -> CCC(N)CCCO	-28	19
C=CCC(N)CC(C)=O + O -> C=CCC(N)CC(C)(O)O	-19	33
C=CCC(N)CC(C)=O + Cl -> CC(=O)CC(N)CCCCl	-58	-13
C=CCC(N)CC(C)=O + CN -> C=CCC(N)CC(C)=NC + O	6	12
C=CCC(N)CC(C)=O + Br -> CC(=O)CC(N)CCCBr	-67	-21
C=CCC(N)CC(C)C + ClCl -> C=CCC(N)CC(C)CCl + Cl	-125	-121
C=CCC(N)CC(C)C + Cl -> CC(C)CC(N)CCCCl	-60	-15
C=CCC(N)CC(C)C + O -> CC(C)CC(N)CCCO	-46	7
C=CCC(N)CC(C)C + Br -> CC(C)CC(N)CC(C)Br	-84	-38
C=CCC(N)CCO + C=CC=C -> NC(CCO)CC1CC=CCC1	-150	-89
C=CCC(N)CCO + O -> CC(O)CC(N)CCO	-52	-2
C=CCC(N)CCO + C -> C=CCC + NCCCO	25	16
C=CCC(N)CCO + Br -> CC(Br)CC(N)CCO	-70	-23
C=CCC(N)CN + O -> NCC(N)CCCO	-32	20
C=CCC(N)CN + ClCl -> C=CCC(N)C(N)Cl + Cl	-145	-142
C=CCC(N)CN + ClCl -> C=CC(Cl)C(N)CN + Cl	-124	-121
C=CCC(N)CN + C=CC=C -> NCC(N)CC1CC=CCC1	-159	-96
C=CCC(N)C[N+](=O)[O-] + Br -> NC(CCCBr)C[N+](=O)[O-]	-72	-29
C=CCC(N)C[N+](=O)[O-] + ClCl -> C=CCC(N)(Cl)C[N+](=O)[O-] + Cl	-145	-140
C=CCC(N)C[N+](=O)[O-] + [H][H] -> CCCC(N)C[N+](=O)[O-]	-125	-90
C=CCC(N)C[N+](=O)[O-] + ClCl -> C=CC(Cl)C(N)C[N+](=O)[O-] + Cl	-125	-123